Reaction enthalpies from bond strengths, computed (gas phase, 298.15 K, bond dissociation enthalpies in kcal/mol, machine-learned potential, ±0.5 kcal/mol)

C#CC(CO)CO + CCl -> CC#CC(CO)CO + Cl
Broken: C-H in C#CC(CO)CO 133.0, C-Cl in CCl 83.6
Formed: C-C in CC#CC(CO)CO 125.4, H-Cl in Cl 103.0
ΔH = 216.6 - 228.4 = -11.8 kcal/mol